## Enthalpies of isomers of C17H16N2O (computed, gas phase, 298.15 K, from a machine-learned potential, ±0.013 eV)

isomer	relative enthalpy (eV)
N#Cc1cc(/C=C/[C@H]2C[C@@H]3CCC[C@H]32)cc2ncoc12	0.958
N#Cc1cc(/C=C/[C@H]2C[C@H]3CCC[C@@H]32)cc2ncoc12	0.886
N#Cc1cc(/C=C\[C@H]2C[C@H]3CCC[C@H]32)cc2ncoc12	0.067
N#Cc1cc(/C=C/[C@H]2C[C@@H]3CCC[C@@H]32)cc2ncoc12	0.000